Calculated conformers (isolated molecules, atoms numbered as in the SMILES, hydrogens last, from a machine-learned potential, ±0.4 kJ/mol)

CN(C)C/C(S)=N\O:

conformer  shape                                                                                                    ΔE (kJ/mol)
1          C1-N2-C4-C5 167°; N2-C4-C5-S6 -40°; C4-C5-S6-H17 15°; C5-N7-O8-H18 -178°                                 0.0
2          C1-N2-C4-C5 76°; N2-C4-C5-S6 30°; C4-C5-S6-H17 173°; C5-N7-O8-H18 178°                                   2.0
3          C1-N2-C4-C5 171°; N2-C4-C5-S6 135°; C4-C5-S6-H17 175°; C5-N7-O8-H18 21°; hydrogen bond O8-H···N2 1.82 Å  6.8
4          C1-N2-C4-C5 -65°; N2-C4-C5-S6 88°; C4-C5-S6-H17 178°; C5-N7-O8-H18 -177°                                 11.3
5          C1-N2-C4-C5 170°; N2-C4-C5-S6 105°; C4-C5-S6-H17 179°; C5-N7-O8-H18 -178°                                14.6

N#CNC(=S)NC(N)=O:

conformer  shape                                                                                                 ΔE (kJ/mol)
1          C2-N3-C4-S5 -1°; N3-C4-N6-C7 0°; C4-N6-C7-N8 180°; N6-C7-N8-H12 172°; hydrogen bond N3-H···O9 1.78 Å  0.0
2          C2-N3-C4-S5 180°; N3-C4-N6-C7 180°; C4-N6-C7-N8 1°; N6-C7-N8-H12 -179°                                5.5
3          C2-N3-C4-S5 0°; N3-C4-N6-C7 -179°; C4-N6-C7-N8 0°; N6-C7-N8-H12 -180°                                 20.9
4          C2-N3-C4-S5 0°; N3-C4-N6-C7 -5°; C4-N6-C7-N8 -23°; N6-C7-N8-H12 -44°                                  32.8

C/N=C(\CC#N)CC(N)=O:

conformer  shape                                                                      ΔE (kJ/mol)
1          N2-C3-C4-C5 96°; N2-C3-C7-C8 107°; C3-C7-C8-N9 -113°; C7-C8-N9-H18 174°    0.0
2          N2-C3-C4-C5 84°; N2-C3-C7-C8 110°; C3-C7-C8-N9 -108°; C7-C8-N9-H18 174°    0.0
3          N2-C3-C4-C5 124°; N2-C3-C7-C8 110°; C3-C7-C8-N9 -163°; C7-C8-N9-H18 1°     0.9
4          N2-C3-C4-C5 62°; N2-C3-C7-C8 -116°; C3-C7-C8-N9 87°; C7-C8-N9-H18 -10°     1.0
5          N2-C3-C4-C5 -66°; N2-C3-C7-C8 -114°; C3-C7-C8-N9 147°; C7-C8-N9-H18 -179°  1.0